# Vibrations (calculated, isolated molecules, harmonic)

## C#Cc1nnon1, C3HN3O

Vibrational wavenumbers, cm⁻¹: 160, 167, 438, 509, 605, 658, 662, 670, 696, 749, 951, 1046, 1087, 1271, 1462, 1547, 2202, 3461
Zero-point energy: 1.137 eV
Entropy at 298.15 K (vibrations below 60 cm^-1 counted as 60): 314.0 J/(mol K)
Rotational constants (GHz): 10.260, 2.053, 1.711

## CC(C)(C)COCCC(=O)O, C8H16O3

Vibrational wavenumbers, cm⁻¹: 25, 30, 35, 96, 130, 160, 219, 250, 262, 264, 298, 300, 334, 368, 412, 423, 504, 540, 544, 636, 683, 774, 831, 896, 947, 949, 956, 960, 966, 1021, 1043, 1085, 1093, 1097, 1176, 1181, 1238, 1246, 1266, 1286, 1309, 1325, 1328, 1392, 1401, 1402, 1421, 1429, 1456, 1464, 1484, 1492, 1495, 1501, 1512, 1513, 1526, 1530, 1822, 2963, 2999, 3005, 3024, 3028, 3032, 3045, 3065, 3097, 3100, 3102, 3107, 3123, 3126, 3130, 3766
Zero-point energy: 6.450 eV
Entropy at 298.15 K (vibrations below 60 cm^-1 counted as 60): 472.0 J/(mol K)
Rotational constants (GHz): 2.088, 0.496, 0.475

## NC/N=C/C=C\C=O, C5H8N2O

Vibrational wavenumbers, cm⁻¹: 42, 109, 115, 140, 185, 253, 322, 371, 410, 501, 522, 688, 791, 876, 923, 978, 1008, 1022, 1028, 1039, 1143, 1173, 1232, 1252, 1349, 1391, 1396, 1421, 1444, 1501, 1638, 1674, 1686, 1739, 2970, 3007, 3051, 3092, 3179, 3196, 3510, 3594
Zero-point energy: 3.531 eV
Entropy at 298.15 K (vibrations below 60 cm^-1 counted as 60): 388.6 J/(mol K)
Rotational constants (GHz): 7.321, 0.685, 0.647

## NC/N=C\C=C/C=O, C5H8N2O

Vibrational wavenumbers, cm⁻¹: 27, 62, 114, 127, 211, 266, 306, 376, 410, 478, 571, 731, 760, 863, 893, 960, 964, 1008, 1022, 1025, 1150, 1174, 1220, 1254, 1368, 1389, 1409, 1436, 1446, 1487, 1629, 1673, 1678, 1738, 2986, 3029, 3080, 3142, 3178, 3196, 3509, 3591
Zero-point energy: 3.530 eV
Entropy at 298.15 K (vibrations below 60 cm^-1 counted as 60): 391.3 J/(mol K)
Rotational constants (GHz): 11.423, 0.676, 0.643

## NC/N=C\C=C\C=O, C5H8N2O

Vibrational wavenumbers, cm⁻¹: 37, 76, 95, 154, 225, 230, 291, 348, 435, 486, 537, 698, 809, 866, 902, 966, 973, 1009, 1019, 1104, 1155, 1182, 1220, 1250, 1322, 1390, 1397, 1408, 1422, 1487, 1643, 1678, 1680, 1749, 2934, 3027, 3078, 3110, 3172, 3181, 3510, 3592
Zero-point energy: 3.524 eV
Entropy at 298.15 K (vibrations below 60 cm^-1 counted as 60): 392.0 J/(mol K)
Rotational constants (GHz): 8.962, 0.658, 0.617